# Bond strengths, calculated (isolated molecules, 298.15 K, some bonds left out, from a machine-learned potential, ±3 kJ/mol)

## C=C(N)c1cc(C(C)[N+](=O)[O-])cc(Cl)c1OC

bond	radicals formed	bond dissociation enthalpy (kJ/mol)
C-H	C=C(N)c1cc(C(C)[N+](=O)[O-])[c]c(Cl)c1OC + [H]	479.5
C-H	[CH]=C(N)c1cc(C(C)[N+](=O)[O-])cc(Cl)c1OC + [H]	475.6
C-H	C=C(N)c1[c]c(C(C)[N+](=O)[O-])cc(Cl)c1OC + [H]	475.0
C-C	C=[C]N + COc1[c]cc(C(C)[N+](=O)[O-])cc1Cl	464.6
C-H	[CH2]C(c1cc(Cl)c(OC)c(C(=C)N)c1)[N+](=O)[O-] + [H]	432.2
C-O	C=C(N)c1[c]c(Cl)cc(C(C)[N+](=O)[O-])c1 + C[O]	417.6
C-H	[CH2]Oc1c(Cl)cc(C(C)[N+](=O)[O-])cc1C(=C)N + [H]	413.9
C-C	C=C(N)c1c[c]cc(Cl)c1OC + C[CH][N+](=O)[O-]	412.9
C-N	C=[C]c1cc(C(C)[N+](=O)[O-])cc(Cl)c1OC + [NH2]	400.6
C-Cl	C=C(N)c1cc(C(C)[N+](=O)[O-])c[c]c1OC + [Cl]	392.5
N-H	C=C([NH])c1cc(C(C)[N+](=O)[O-])cc(Cl)c1OC + [H]	378.0
C-H	C=C(N)c1cc([C](C)[N+](=O)[O-])cc(Cl)c1OC + [H]	371.2
C-C	C=C(N)c1cc([CH][N+](=O)[O-])cc(Cl)c1OC + [CH3]	331.9
C-O	C=C(N)c1cc(C(C)[N+](=O)[O-])cc(Cl)c1[O] + [CH3]	250.1

## C=C(N)c1ccc(OC)c(N(C)C)c1

bond	radicals formed	bond dissociation enthalpy (kJ/mol)
C-H	[CH]=C(N)c1ccc(OC)c(N(C)C)c1 + [H]	477.2
C-C	C=[C]N + COc1cc[c]cc1N(C)C	476.5
C-H	C=C(N)c1[c]cc(OC)c(N(C)C)c1 + [H]	473.4
C-H	C=C(N)c1[c]c(N(C)C)c(OC)cc1 + [H]	468.1
C-H	C=C(N)c1c[c]c(OC)c(N(C)C)c1 + [H]	467.7
C-O	C=C(N)c1cc[c]c(N(C)C)c1 + C[O]	410.5
C-H	[CH2]Oc1ccc(C(=C)N)cc1N(C)C + [H]	410.0
C-N	C=[C]c1ccc(OC)c(N(C)C)c1 + [NH2]	400.7
C-N	C=C(N)c1c[c]c(OC)cc1 + C[N]C	384.6
C-H	[CH2]N(C)c1cc(C(=C)N)ccc1OC + [H]	382.9
N-H	C=C([NH])c1ccc(OC)c(N(C)C)c1 + [H]	374.7
C-N	C=C(N)c1ccc(OC)c([N]C)c1 + [CH3]	288.9
C-O	C=C(N)c1ccc([O])c(N(C)C)c1 + [CH3]	228.7

## C=C(NC(C)=O)OC(=O)c1ncsc1C(N)=O

bond	radicals formed	bond dissociation enthalpy (kJ/mol)
N-H	C=C(NC(C)=O)OC(=O)c1ncsc1C([NH])=O + [H]	484.3
C-H	[CH]=C(NC(C)=O)OC(=O)c1ncsc1C(N)=O + [H]	477.0
C-H	C=C(NC(C)=O)OC(=O)c1n[c]sc1C(N)=O + [H]	466.2
C-N	C=[C]OC(=O)c1ncsc1C(N)=O + CC([NH])=O	456.4
C-C	C=C(NC(C)=O)OC(=O)c1[c]scn1 + N[C]=O	449.3
C-C	C=C(NC(C)=O)O[C]=O + NC(=O)c1[c]ncs1	442.9
C-N	C=C(NC(C)=O)OC(=O)c1ncsc1[C]=O + [NH2]	430.2
C-H	[CH2]C(=O)NC(=C)OC(=O)c1ncsc1C(N)=O + [H]	410.4
C-O	C=[C]NC(C)=O + NC(=O)c1scnc1C([O])=O	407.1
N-H	C=C([N]C(C)=O)OC(=O)c1ncsc1C(N)=O + [H]	382.6
C-C	C=C(N[C]=O)OC(=O)c1ncsc1C(N)=O + [CH3]	372.0
C-N	C=C([NH])OC(=O)c1ncsc1C(N)=O + C[C]=O	321.6
C-O	C=C([O])NC(C)=O + NC(=O)c1scnc1[C]=O	270.6